**Computed reaction enthalpies from bond strengths (gas phase, 298.15 K, bond dissociation enthalpies in kJ/mol, machine-learned potential, ±2 kJ/mol)**

CC(=O)OCC=NCC(N)=O + Cl -> NC(=O)CN=CCCl + CC(=O)O
Broken: C-O in CC(=O)OCC=NCC(N)=O 323.4, Cl-H in Cl 431.1
Formed: C-Cl in NC(=O)CN=CCCl 297.9, O-H in CC(=O)O 457.3
ΔH = 754.5 - 755.2 = -0.7 kJ/mol

C=COCC(=C)S(C)(=O)=O + ClCl -> C=COCCl + C=C(Cl)S(C)(=O)=O
Broken: C-C in C=COCC(=C)S(C)(=O)=O 421.3, Cl-Cl in ClCl 242.0
Formed: C-Cl in C=COCCl 346.2, C-Cl in C=C(Cl)S(C)(=O)=O 388.3
ΔH = 663.3 - 734.5 = -71.2 kJ/mol